Bond lengths and angles of c1cc(CCCc2ccncc2)cc(/N=N/c2nccnn2)c1, calculated (gas phase, atoms numbered as in the SMILES, hydrogens last)

bond	length (Å)
C1:C2	1.389
C2:C3	1.400
C3-C4	1.504
C4-C5	1.533
C5-C6	1.531
C6-C7	1.506
C7:C8	1.395
C8:C9	1.388
C9:N10	1.337
N10:C11	1.334
C11:C12	1.391
C3:C13	1.388
C13:C14	1.395
C14-N15	1.422
N15=N16	1.249
N16-C17	1.423
C17:N18	1.335
N18:C19	1.322
C19:C20	1.394
C20:N21	1.328
N21:N22	1.330
C14:C23	1.390
C23:C1	1.391
C12:C7	1.391
N22:C17	1.330

angle	value (degrees)
C2-C1-C23	120.0
C1-C2-C3	121.1
C2-C3-C4	120.7
C2-C3-C13	118.6
C4-C3-C13	120.6
C3-C4-C5	112.5
C4-C5-C6	114.0
C5-C6-C7	113.6
C6-C7-C8	121.5
C6-C7-C12	121.7
C8-C7-C12	116.7
C7-C8-C9	119.5
C8-C9-N10	124.0
C9-N10-C11	116.4